**Computed acidities of COc1cocc1C(=O)O (isolated molecules, 298.15 K, ±0.5 kcal/mol)**

ion formed          atom  deprotonation enthalpy (kcal/mol)
COc1cocc1C(=O)[O-]  O     338.9